## Electron affinities of radicals (computed, gas phase, 298.15 K, machine-learned potential, ±0.5 kcal/mol)

radical: anion, electron affinity (kcal/mol)
- [NH]C(=O)C1CCN(Cl)C(=O)C1: [NH-]C(=O)C1CCN(Cl)C(=O)C1, 78.7
- NC(=O)[C]1CCN(Cl)C(=O)C1: NC(=O)[C-]1CCN(Cl)C(=O)C1, 45.2
- NC(=O)C1[CH]C(=O)N(Cl)CC1: NC(=O)C1[CH-]C(=O)N(Cl)CC1, 54.1